**Calculated geometry of CC#C/C=C\C(=O)OCS(C)(=O)=O, C8H10O4S (isolated molecules, Å, at the energy minimum)**

23
C8H10O4S
C 0.2320 2.4529 2.2541
C 1.1243 1.7415 1.3491
C 1.8241 1.1050 0.5959
C 2.6696 0.4086 -0.3038
C 2.3839 -0.7172 -0.9851
C 1.1123 -1.4554 -0.9634
O 0.7324 -2.1558 -1.8684
O 0.4084 -1.2629 0.1807
C -0.8665 -1.8659 0.2321
S -2.1580 -0.6497 -0.0374
C -1.7436 0.0557 -1.5993
O -2.0381 0.3727 0.9598
O -3.3732 -1.3978 -0.1599
H 0.2563 3.5231 2.0575
H -0.7848 2.0870 2.1275
H 0.5364 2.2905 3.2869
H 3.6405 0.8547 -0.4840
H 3.0991 -1.1060 -1.6940
H -1.0351 -2.2366 1.2405
H -0.9763 -2.6517 -0.5105
H -1.6656 -0.7336 -2.3415
H -0.8142 0.6109 -1.5017
H -2.5639 0.7302 -1.8350

Rotational constants (GHz): 0.877, 0.623, 0.411